A distorted molecule, computed positions (Å), displacements from the relaxed shape (Å), forces (eV/Å, ±0.009) and work on the way back, half of force times distance (eV). Atoms in the order of the SMILES, hydrogens last

C#CC[C@H]1N[C@@H]1CO

atom x y z dx dy dz Fx Fy Fz work
C1 2.35 0.21 -1.99 0.01 0.02 0.01 -4.24 -3.23 1.40 0.05
C2 1.39 -0.53 -1.68 -0.03 0.00 0.02 4.62 3.45 -1.61 0.09
C3 0.33 -1.36 -1.28 0.02 0.02 0.01 -1.39 -1.40 -0.15 0.03
C4 -0.33 -0.92 -0.01 0.02 0.00 0.00 -0.94 -0.27 0.89 0.01
N5 0.45 -0.38 1.13 -0.01 0.03 0.03 -0.22 -0.60 -0.17 0.01
C6 -0.43 0.49 0.37 0.00 -0.01 0.01 -0.53 1.62 -0.38 0.01
C7 -1.58 1.06 1.20 -0.02 0.03 0.01 0.96 -0.87 0.52 0.02
O8 -1.04 1.95 2.19 0.05 0.02 0.01 -0.60 0.29 -0.57 0.01
H9 3.14 0.81 -2.26 -0.01 -0.01 0.03 1.18 0.91 -0.42 0.02
H10 -0.41 -1.44 -2.10 0.02 -0.03 -0.01 0.15 0.23 0.43 0.00
H11 0.69 -2.38 -1.15 0.01 0.02 0.01 0.14 -0.14 0.09 0.00
H12 -1.14 -1.57 0.33 0.02 0.00 0.02 0.32 0.17 -0.21 0.00
H13 1.40 -0.28 0.82 -0.01 -0.01 0.04 0.44 0.27 -0.09 0.01
H14 0.04 1.23 -0.31 -0.01 0.02 -0.01 -0.21 -0.52 0.49 0.01
H15 -2.31 1.60 0.62 -0.04 0.02 0.04 0.03 0.16 -0.10 0.00
H16 -2.08 0.22 1.72 0.01 0.03 0.06 0.02 0.20 -0.28 0.01
H17 -0.39 1.45 2.67 0.03 0.00 0.00 0.28 -0.29 0.15 0.00

Sum of the work: 0.26 eV. Energy above the relaxed shape: 0.26 eV